Vibrations of O=C[C@@H]1S[C@@H](Cl)C[C@H]1NC(=O)c1ccc2c(c1)NC[C@@H]2NO, C14H16ClN3O3S, calculated (isolated molecules, harmonic)

Vibrational wavenumbers, cm⁻¹: 17, 23, 43, 56, 69, 71, 88, 109, 137, 145, 160, 170, 213, 216, 244, 257, 297, 309, 325, 336, 345, 381, 396, 415, 459, 469, 498, 520, 530, 542, 588, 599, 625, 656, 676, 705, 725, 747, 754, 773, 779, 831, 851, 858, 886, 908, 913, 926, 932, 956, 962, 988, 996, 1009, 1033, 1055, 1091, 1098, 1108, 1133, 1145, 1153, 1164, 1196, 1198, 1218, 1238, 1247, 1265, 1268, 1296, 1315, 1322, 1330, 1332, 1349, 1350, 1368, 1388, 1392, 1417, 1421, 1479, 1482, 1489, 1514, 1531, 1559, 1633, 1669, 1720, 1771, 2953, 3021, 3047, 3075, 3098, 3112, 3120, 3134, 3148, 3176, 3197, 3204, 3472, 3612, 3617, 3838
Zero-point energy: 777.8 kJ/mol
Entropy at 298.15 K (vibrations below 60 cm^-1 counted as 60): 626.7 J/(mol K)
Rotational constants (GHz): 0.510, 0.103, 0.092